Bond lengths and angles of CC[P@@H]CC(F)F, computed (gas phase, atoms numbered as in the SMILES, hydrogens last)

bond: length (Å)
C1-C2: 1.525
C2-P3: 1.844
P3-C4: 1.856
C4-C5: 1.501
C5-F6: 1.361
C5-F7: 1.365

angle: value (degrees)
C1-C2-P3: 110.8
C2-P3-C4: 101.5
P3-C4-C5: 111.6
C4-C5-F6: 110.4
C4-C5-F7: 110.2
F6-C5-F7: 106.6